Enthalpies of isomers, calculated (gas phase, 298.15 K)

C16H25N3O3 (±0.3 kcal/mol):

isomer: ΔH relative to the lowest isomer listed (kcal/mol)
- NC[C@@]12CCC[C@H]1O[C@@H](NN)[C@@H]2Cc1cc(O)ccc1CO: 11.9
- NC[C@@]12CCC[C@@H]1O[C@H](NN)[C@@H]2Cc1cc(O)ccc1CO: 5.1
- NC[C@@]12CCC[C@@H]1O[C@H](NN)[C@H]2Cc1cc(O)ccc1CO: 4.3
- NC[C@@]12CCC[C@@H]1O[C@@H](NN)[C@@H]2Cc1cc(O)ccc1CO: 0.0

C4H9N (±0.15 kcal/mol):

- C[C@@H]1N[C@@H]1C: 0.6
- C[C@@H]1N[C@H]1C: 0.0

C8H12OS (±0.5 kcal/mol):

- C=CC(C=C)S/C=C/OC: 19.7
- C=C[C@@H](C=O)C[C@H](S)C=C: 0.0

C9H7N3O (±0.6 kcal/mol):

- Oc1nccc(-c2ccncc2)n1: 1.6
- Oc1ccnc(-c2ccncc2)n1: 0.0

C16H25N3O2 (±0.3 kcal/mol):

- CC(C)[C@@H]1CCCN[C@H](O)[C@H]1NC(=O)Nc1ccccc1: 3.6
- CC(C)[C@@H]1CCCN[C@H](O)[C@@H]1NC(=O)Nc1ccccc1: 2.4
- CC(C)[C@@H]1CCCN[C@@H](O)[C@@H]1NC(=O)Nc1ccccc1: 0.5
- CC(C)[C@@H]1CCCN[C@@H](O)[C@H]1NC(=O)Nc1ccccc1: 0.0

C9H18N2O (±0.2 kcal/mol):

- C=C(CO/C=C\N(C)C)N(C)C: 0.7
- C=C(CO/C=C/N(C)C)N(C)C: 0.0

C13H13NO4 (±0.3 kcal/mol):

- O=C(O)C[C@@H]1C(=O)NC(=O)[C@@H]1Cc1ccccc1: 3.4
- O=C(O)C[C@@H]1C(=O)NC(=O)[C@H]1Cc1ccccc1: 0.0

C13H11F3 (±0.3 kcal/mol):

- C=CC(=C)/C=C\c1ccc(C(F)(F)F)cc1: 2.3
- C=CC(=C)/C=C/c1ccc(C(F)(F)F)cc1: 0.0